Distorted molecules, calculated positions (Å) and forces (eV/Å, ±0.009). Atoms in the order of the SMILES, hydrogens last

# CO[C@@](O)(CO)Cc1ccco1

Energy above the relaxed shape: 3.489 eV

24
positions, forces
C 0.397 3.012 1.109 1.912 0.357 -1.001
O 0.109 2.354 -0.109 -1.603 -0.600 -1.413
C -0.348 1.003 -0.106 3.375 -2.765 2.299
O -1.277 0.634 0.840 -5.130 3.066 -2.092
C -0.702 0.572 -1.537 -0.845 1.676 1.942
O -1.887 1.482 -1.763 -0.217 -5.267 -0.470
C 0.804 0.120 0.501 2.525 1.581 -1.308
C 0.668 -1.308 0.275 3.113 1.244 -3.114
C 0.139 -2.256 0.885 -6.409 -6.422 7.677
C 0.229 -3.588 0.235 2.075 5.301 -1.201
C 0.923 -3.314 -0.883 -1.346 5.624 6.920
O 1.310 -1.949 -0.781 0.518 0.387 -2.682
H 0.381 4.123 0.788 0.048 -1.794 1.140
H -0.311 2.723 1.872 -0.121 0.330 0.267
H 1.462 2.665 1.377 -1.484 0.972 0.156
H -2.150 1.046 0.370 2.231 -1.522 1.968
H -0.918 -0.555 -1.598 -0.242 2.101 -0.032
H 0.228 0.823 -2.033 -0.401 0.126 -1.184
H -1.615 2.343 -1.844 1.534 2.967 -0.222
H 1.720 0.388 -0.087 -0.347 0.032 0.670
H 1.002 0.384 1.585 -0.536 -0.403 -1.362
H -0.494 -2.174 1.896 1.517 0.055 -2.431
H -0.301 -4.392 0.415 -2.277 -3.824 1.269
H 1.194 -3.720 -1.692 2.113 -3.223 -5.797

Bond to hydrogen, length, relaxed length, force on H away from its neighbour:
C1–H13 1.157 1.085 -2.040
C1–H14 1.080 1.089 0.180
C1–H15 1.152 1.091 -1.629
O4–H16 1.074 0.965 -3.260
C5–H17 1.149 1.087 -2.013
C5–H18 1.083 1.091 0.227
O6–H19 0.907 0.960 3.298
C7–H20 1.121 1.089 -0.627
C7–H21 1.133 1.089 -1.491
C9–H22 1.196 1.076 -2.855
C10–H23 0.980 1.076 4.603
C11–H24 0.945 1.073 6.954

# O=CC[C@@H](O)CF

Energy above the relaxed shape: 0.228 eV

14
positions, forces
O -1.823 -0.599 1.638 -1.579 0.557 0.258
C -0.859 -1.249 1.380 2.254 -0.450 0.359
C 0.214 -0.779 0.432 0.501 -0.905 -1.413
C -0.215 0.426 -0.419 -0.279 -0.093 1.974
O -0.414 1.564 0.430 -1.700 -0.532 0.965
C 0.862 0.861 -1.332 -0.078 0.178 -1.786
F 1.114 -0.186 -2.232 0.154 0.185 0.222
H -0.609 -2.184 1.943 -0.380 0.218 -0.356
H 0.438 -1.635 -0.282 -0.126 0.800 0.849
H 1.172 -0.568 0.972 -0.828 -0.161 -0.208
H -1.122 0.157 -0.972 0.117 0.179 -0.008
H -1.176 1.346 1.059 1.600 0.289 -1.433
H 1.787 1.116 -0.830 0.080 -0.033 0.194
H 0.509 1.710 -1.941 0.264 -0.232 0.381

Bond to hydrogen, length, relaxed length, force on H away from its neighbour:
C2–H8 1.120 1.103 -0.446
C3–H9 1.137 1.092 -1.160
C3–H10 1.120 1.096 -0.839
C4–H11 1.096 1.095 -0.137
O5–H12 1.012 0.962 -2.158
C6–H13 1.083 1.089 0.150
C6–H14 1.103 1.088 -0.473

# CN(C)CN(C)C(=O)CC(F)F

Energy above the relaxed shape: 0.156 eV

26
positions, forces
C 1.480 -1.645 -0.981 -0.008 -0.006 0.046
N 1.115 -0.450 -1.729 -0.062 0.113 -0.100
C 1.152 -0.718 -3.156 0.007 -0.018 -0.008
C -0.206 0.012 -1.347 -0.611 1.655 -1.401
N -0.198 0.594 -0.023 0.013 0.009 -0.129
C 0.480 1.870 0.111 0.024 0.003 0.031
C -0.825 -0.047 0.998 -0.023 0.019 -0.003
O -1.333 -1.152 0.881 0.000 -0.002 -0.008
C -0.849 0.674 2.335 -0.006 0.006 0.010
C -1.912 0.097 3.232 -0.001 -0.010 -0.037
F -3.136 0.506 2.809 0.010 -0.001 0.000
F -1.745 0.587 4.491 -0.002 0.010 0.028
H 2.501 -1.928 -1.233 -0.017 0.012 -0.004
H 0.811 -2.489 -1.198 0.002 0.000 0.001
H 1.431 -1.442 0.087 0.002 -0.006 -0.017
H 0.439 -1.500 -3.458 0.009 0.005 0.005
H 2.152 -1.044 -3.435 0.006 -0.008 0.006
H 0.920 0.191 -3.709 -0.004 0.006 0.002
H -0.952 -0.788 -1.348 -0.029 0.053 -0.065
H -0.537 0.860 -2.131 0.698 -1.818 1.670
H 1.274 1.896 -0.631 0.006 0.002 -0.008
H 0.939 1.974 1.090 -0.009 -0.008 -0.011
H -0.198 2.709 -0.055 -0.010 -0.005 -0.007
H -1.040 1.741 2.227 0.007 -0.017 0.005
H 0.118 0.554 2.827 -0.005 -0.002 -0.008
H -1.912 -0.988 3.273 0.000 0.005 0.003

Bond to hydrogen, length, relaxed length, force on H away from its neighbour:
C1–H13 1.089 1.089 -0.018
C1–H14 1.099 1.099 -0.001
C1–H15 1.088 1.088 -0.018
C3–H16 1.100 1.100 -0.011
C3–H17 1.088 1.088 0.006
C3–H18 1.089 1.089 0.005
C4–H19 1.094 1.094 -0.019
C4–H20 1.201 1.092 -2.565
C6–H21 1.087 1.087 0.010
C6–H22 1.086 1.086 -0.014
C6–H23 1.091 1.091 0.003
C9–H24 1.089 1.089 -0.018
C9–H25 1.092 1.092 -0.008
C10–H26 1.086 1.086 -0.005

# C=CCc1cc(O)[nH]n1

Energy above the relaxed shape: 1.454 eV

17
positions, forces
C -1.581 2.477 0.626 -0.336 -1.293 -0.013
C -1.646 1.294 0.014 0.616 -0.309 -0.281
C -1.244 0.018 0.729 -5.331 -0.517 -1.530
C -0.136 -0.631 0.118 1.047 -2.776 -1.205
C 1.140 -0.135 -0.075 1.160 0.100 -0.765
C 1.751 -1.248 -0.666 8.369 4.295 -0.237
O 3.215 -1.382 -1.064 -3.566 0.715 0.947
N 1.020 -2.258 -0.742 -2.932 -4.826 -1.490
N -0.223 -1.920 -0.357 -1.695 0.644 1.564
H -1.419 2.523 1.689 0.285 0.203 0.100
H -1.817 3.333 0.077 -0.307 1.367 -0.432
H -1.899 1.198 -1.070 0.303 0.173 1.030
H -1.221 0.179 1.760 0.784 0.404 1.645
H -2.204 -0.678 0.648 1.974 0.958 -0.055
H 1.536 0.895 0.076 -0.327 -1.272 -0.086
H 3.535 -0.480 -0.910 0.025 -0.459 -0.118
H 1.171 -3.240 -1.151 -0.071 2.595 0.930

Bond to hydrogen, length, relaxed length, force on H away from its neighbour:
C1–H10 1.076 1.082 0.150
C1–H11 1.044 1.081 1.417
C2–H12 1.117 1.085 -1.083
C3–H13 1.044 1.093 1.705
C3–H14 1.189 1.091 -2.152
C5–H15 1.114 1.075 -1.304
O7–H16 0.969 0.959 -0.438
N8–H17 1.074 1.003 -2.736

# O=C(O)/C=N\CC1CC1

Energy above the relaxed shape: 0.324 eV

18
positions, forces
O 1.156 1.129 -1.435 1.988 -3.109 -0.459
C 1.761 0.029 -1.550 -2.351 2.626 0.849
O 2.705 -0.205 -2.456 0.279 1.219 -0.715
C 1.475 -1.239 -0.771 -0.622 1.114 1.276
N 0.913 -1.361 0.384 1.239 -0.823 -1.976
C 0.433 -0.260 1.113 -1.719 1.788 0.480
C -1.105 -0.305 1.122 0.147 -0.899 0.135
C -1.857 0.286 -0.034 -0.302 -0.498 1.158
C -1.867 0.953 1.310 0.417 1.345 0.165
H 2.824 0.644 -2.958 -0.129 -1.000 0.583
H 1.826 -2.096 -1.290 0.178 -0.891 -0.178
H 0.728 -0.345 2.147 0.382 -0.236 0.332
H 0.702 0.757 0.764 0.156 -0.646 -0.058
H -1.561 -1.202 1.558 0.412 0.315 -0.149
H -2.742 -0.209 -0.348 -0.566 -0.326 -0.189
H -1.281 0.704 -0.792 0.831 0.784 -1.122
H -2.777 0.960 1.900 0.172 -0.113 -0.112
H -1.266 1.879 1.393 -0.511 -0.652 -0.022

Bond to hydrogen, length, relaxed length, force on H away from its neighbour:
O3–H10 0.993 0.965 -1.165
C4–H11 1.062 1.086 0.865
C6–H12 1.079 1.090 0.441
C6–H13 1.108 1.089 -0.537
C7–H14 1.097 1.081 -0.488
C8–H15 1.062 1.079 0.680
C8–H16 1.040 1.079 1.594
C9–H17 1.085 1.079 -0.206
C9–H18 1.107 1.080 -0.824

# C=CCCO/C=C/c1ccco1

Energy above the relaxed shape: 9.302 eV

24
positions, forces
C 3.624 3.256 0.785 0.113 -1.856 0.372
C 2.648 2.479 1.381 9.352 -0.977 0.863
C 1.308 2.416 1.184 -1.679 0.944 -11.490
C 0.686 1.106 0.649 -1.288 8.738 -9.588
O -0.802 1.284 0.612 2.639 -0.129 -0.663
C -1.265 0.205 -0.006 -2.595 -2.494 0.018
C -0.617 -1.062 -0.318 -7.327 7.121 1.190
C -1.605 -1.886 -0.846 5.735 -7.902 -1.005
C -1.188 -3.354 -1.208 5.467 7.550 1.715
C -2.385 -3.706 -1.539 -2.633 -13.668 -4.043
C -3.467 -2.968 -1.361 6.060 -0.547 1.599
O -2.855 -1.901 -0.889 -3.158 7.027 1.817
H 4.735 3.040 1.002 -2.048 0.557 -0.168
H 3.417 3.885 -0.079 -0.136 0.221 0.376
H 3.216 1.715 2.089 -1.751 1.355 -0.983
H 1.066 3.389 0.307 0.344 -2.786 2.505
H 0.890 2.675 1.960 -4.967 2.499 7.856
H 0.813 0.545 1.350 1.938 -7.891 6.975
H 1.094 0.931 -0.564 -1.081 -0.086 3.966
H -2.510 0.280 -0.084 3.672 -0.344 0.066
H 0.366 -1.154 -0.324 3.873 -1.144 -0.140
H -0.004 -3.555 -1.309 -3.566 -0.306 0.108
H -2.402 -5.020 -1.809 -0.669 3.918 0.290
H -4.371 -2.782 -1.588 -6.295 0.199 -1.632

Bond to hydrogen, length, relaxed length, force on H away from its neighbour:
C1–H13 1.152 1.081 -2.110
C1–H14 1.089 1.083 -0.145
C2–H15 1.186 1.085 -2.297
C3–H16 1.332 1.090 -3.747
C3–H17 0.919 1.092 9.600
C4–H18 0.907 1.095 10.545
C4–H19 1.292 1.093 -4.054
C6–H20 1.250 1.079 -3.683
C7–H21 0.987 1.080 3.964
C9–H22 1.205 1.075 -3.461
C10–H23 1.342 1.075 -3.887
C11–H24 0.950 1.074 6.416

# COc1ccc([C@@H](Cl)COC(C)=O)cc1

Energy above the relaxed shape: 0.288 eV

28
positions, forces
C 4.110 1.574 -0.736 -0.032 -0.057 0.010
O 3.518 1.147 0.477 0.012 0.006 0.038
C 2.388 0.401 0.381 -0.253 -0.152 0.000
C 1.777 0.047 -0.816 0.035 0.012 0.021
C 0.615 -0.728 -0.786 0.079 0.050 0.355
C 0.059 -1.147 0.412 0.052 -0.067 1.630
C -1.219 -1.927 0.405 -0.052 -0.027 -0.183
Cl -1.046 -3.495 1.273 -0.006 -0.001 -0.003
C -2.375 -1.204 1.084 -0.018 0.009 0.001
O -2.511 0.137 0.600 -0.006 -0.020 -0.004
C -3.006 0.263 -0.647 -0.001 0.010 -0.017
C -3.069 1.706 -1.048 -0.017 -0.015 0.014
O -3.334 -0.673 -1.330 0.006 0.013 0.017
C 0.656 -0.810 1.683 2.764 2.201 -6.012
C 1.837 -0.020 1.596 -1.265 -0.896 0.875
H 3.427 2.201 -1.309 -0.010 0.015 -0.007
H 4.983 2.151 -0.454 0.022 0.015 0.008
H 4.417 0.721 -1.344 -0.005 0.009 0.003
H 2.185 0.352 -1.766 0.007 0.005 -0.013
H 0.142 -1.004 -1.719 -0.038 -0.026 0.018
H -1.495 -2.183 -0.613 -0.031 -0.020 0.007
H -3.301 -1.754 0.928 0.017 0.008 0.003
H -2.177 -1.098 2.148 -0.008 -0.006 -0.011
H -3.514 1.787 -2.033 -0.004 0.000 -0.007
H -2.063 2.118 -1.054 0.014 0.007 -0.001
H -3.652 2.266 -0.320 0.004 -0.003 -0.005
H 0.281 -1.117 2.553 -1.397 -1.156 3.285
H 2.335 0.262 2.512 0.130 0.087 -0.027

Bond to hydrogen, length, relaxed length, force on H away from its neighbour:
C1–H16 1.090 1.090 0.019
C1–H17 1.084 1.084 0.028
C1–H18 1.092 1.092 -0.010
C4–H19 1.078 1.078 0.016
C5–H20 1.082 1.082 0.008
C7–H21 1.085 1.085 0.006
C9–H22 1.088 1.088 -0.019
C9–H23 1.087 1.087 -0.013
C12–H24 1.084 1.084 0.008
C12–H25 1.087 1.087 0.016
C12–H26 1.088 1.088 -0.007
C14–H27 0.996 1.082 3.752
C15–H28 1.080 1.080 0.060

# C#CN

Energy above the relaxed shape: 0.357 eV

6
positions, forces
C 1.325 -0.098 0.473 2.986 -0.138 0.703
C 0.227 -0.069 0.026 -4.589 -0.026 -0.349
N -1.181 -0.100 -0.300 4.376 -1.360 -1.730
H 2.371 -0.146 0.765 -0.980 0.082 -0.215
H -1.692 0.509 0.279 -0.692 1.065 0.055
H -1.161 0.005 -1.338 -1.100 0.378 1.534

Bond to hydrogen, length, relaxed length, force on H away from its neighbour:
C1–H4 1.087 1.060 -1.004
N3–H5 0.983 1.007 1.051
N3–H6 1.043 1.007 -1.509